Enthalpies of homolysis (calculated, isolated molecules, 298.15 K, from a machine-learned potential, ±0.6 kcal/mol):

C=Cc1ccc2nc(C(=O)OC)[nH]c2c1:

| bond | radicals formed | enthalpy of homolysis (kcal/mol) |
| --- | --- | --- |
| C-C | [CH]=C + COC(=O)c1nc2cc[c]cc2[nH]1 | 116.4 |
| C-H | C=Cc1c[c]c2nc(C(=O)OC)[nH]c2c1 + [H] | 114.7 |
| C-H | C=Cc1[c]c2[nH]c(C(=O)OC)nc2cc1 + [H] | 113.8 |
| C-H | C=Cc1[c]cc2nc(C(=O)OC)[nH]c2c1 + [H] | 112.5 |
| C-H | [CH]=Cc1ccc2nc(C(=O)OC)[nH]c2c1 + [H] | 111.0 |
| C-C | C=Cc1ccc2n[c][nH]c2c1 + CO[C]=O | 110.5 |
| C-H | C=[C]c1ccc2nc(C(=O)OC)[nH]c2c1 + [H] | 102.6 |
| C-O | C=Cc1ccc2nc([C]=O)[nH]c2c1 + C[O] | 101.9 |
| N-H | C=Cc1ccc2c(c1)[N]C(C(=O)OC)=N2 + [H] | 101.9 |
| C-H | [CH2]OC(=O)c1nc2ccc(C=C)cc2[nH]1 + [H] | 99.5 |
| C-O | C=Cc1ccc2nc(C([O])=O)[nH]c2c1 + [CH3] | 90.3 |

C=Cc1ccc2nc(C(C)(C)C)[nH]c2c1:

| bond | radicals formed | enthalpy of homolysis (kcal/mol) |
| --- | --- | --- |
| C-C | [CH]=C + CC(C)(C)c1nc2cc[c]cc2[nH]1 | 116.2 |
| C-H | C=Cc1c[c]c2nc(C(C)(C)C)[nH]c2c1 + [H] | 114.3 |
| C-H | C=Cc1[c]c2[nH]c(C(C)(C)C)nc2cc1 + [H] | 113.0 |
| C-H | C=Cc1[c]cc2nc(C(C)(C)C)[nH]c2c1 + [H] | 112.4 |
| C-H | [CH]=Cc1ccc2nc(C(C)(C)C)[nH]c2c1 + [H] | 110.8 |
| C-C | C=Cc1ccc2n[c][nH]c2c1 + C[C](C)C | 106.3 |
| C-H | C=[C]c1ccc2nc(C(C)(C)C)[nH]c2c1 + [H] | 103.2 |
| C-H | [CH2]C(C)(C)c1nc2ccc(C=C)cc2[nH]1 + [H] | 101.7 |
| N-H | C=Cc1ccc2c(c1)[N]C(C(C)(C)C)=N2 + [H] | 94.8 |
| C-C | C=Cc1ccc2nc([C](C)C)[nH]c2c1 + [CH3] | 74.8 |

C=Cc1ccc2nc(C(F)(F)F)[nH]c2c1:

| bond | radicals formed | enthalpy of homolysis (kcal/mol) |
| --- | --- | --- |
| C-F | C=Cc1ccc2nc([C](F)F)[nH]c2c1 + [F] | 118.6 |
| C-C | [CH]=C + FC(F)(F)c1nc2cc[c]cc2[nH]1 | 116.4 |
| C-H | C=Cc1c[c]c2nc(C(F)(F)F)[nH]c2c1 + [H] | 114.9 |
| C-H | C=Cc1[c]c2[nH]c(C(F)(F)F)nc2cc1 + [H] | 113.8 |
| C-H | C=Cc1[c]cc2nc(C(F)(F)F)[nH]c2c1 + [H] | 112.6 |
| C-H | [CH]=Cc1ccc2nc(C(F)(F)F)[nH]c2c1 + [H] | 111.0 |
| C-C | C=Cc1ccc2n[c][nH]c2c1 + F[C](F)F | 110.5 |
| C-H | C=[C]c1ccc2nc(C(F)(F)F)[nH]c2c1 + [H] | 103.1 |
| N-H | C=Cc1ccc2c(c1)[N]C(C(F)(F)F)=N2 + [H] | 96.7 |